# Computed reaction enthalpies from bond strengths (isolated molecules, 298.15 K, bond dissociation enthalpies in kJ/mol, ±1.9 kJ/mol)

NC(=O)CNCS + hydrogen fluoride (F) → FCS + NCC(N)=O: ΔH 35 kJ/mol
  broken: C-N in NC(=O)CNCS 324, F-H in hydrogen fluoride (F) 570
  formed: C-F in FCS 442, N-H in NCC(N)=O 417

CO[SiH2]C(F)(F)F + methane (C) → C[SiH2]C(F)(F)F + methanol (CO): ΔH 97 kJ/mol
  broken: Si-O in CO[SiH2]C(F)(F)F 484, C-H in methane (C) 438
  formed: Si-C in C[SiH2]C(F)(F)F 387, O-H in methanol (CO) 438